Heats of reaction, computed (gas phase, 298.15 K, ±0.03 eV)

| reaction | ΔH (eV) |
| --- | --- |
| O=Cc1cccc(-c2ccccc2)c1 + OO ⇌ O=C(O)c1cccc(-c2ccccc2)c1 + O | -3.781 |
| O=Cc1cccc(-c2ccccc2)c1 + CO ⇌ COC(O)c1cccc(-c2ccccc2)c1 | -0.355 |
| CC(C)C=C(O)CC(C)(C)C + C ⇌ CC=C(O)CC(C)(C)C + CCC | 0.183 |
| CC(C)C=C(O)CC(C)(C)C + [H][H] ⇌ CC(C)CC(O)CC(C)(C)C | -0.990 |
| C#CCNC(=O)C(N)C(C)=O + O ⇌ C#CCNC(=O)C(N)C(C)(O)O | -0.282 |
| C#CCNC(=O)C(N)C(C)=O + NO ⇌ C#CCNC(=O)C(N)C(C)=NO + O | -0.377 |
| C=CCNC=CC(F)(F)F + C ⇌ C=CCNC=CC + FC(F)F | 0.436 |
| C=CCNC=CC(F)(F)F + O ⇌ C=CCNCC(O)C(F)(F)F | -0.199 |
| O=[N+]([O-])c1ccc(C=[O+][O-])cc1 + C ⇌ C=[O+][O-] + Cc1ccc([N+](=O)[O-])cc1 | 0.471 |
| O=[N+]([O-])c1ccc(C=[O+][O-])cc1 + O[N+](=O)[O-] ⇌ O=[N+]([O-])c1ccc(C=[O+][O-])c([N+](=O)[O-])c1 + O | -0.912 |
| CSCOC(=O)CF + C ⇌ CCF + CSCOC=O | 0.190 |
| CSCOC(=O)CF + ClCl ⇌ CSCOC(=O)C(F)Cl + Cl | -1.143 |
| O=C(O)c1cccc(NCF)c1 + CO ⇌ COC(=O)c1cccc(NCF)c1 + O | -0.214 |
| O=C(O)c1cccc(NCF)c1 + C ⇌ Cc1cccc(NCF)c1 + O=CO | 0.436 |
| CSc1cccnc1O + OO ⇌ CS(=O)c1cccnc1O + O | -2.244 |
| CSc1cccnc1O + ClCl ⇌ Oc1ncccc1SCCl + Cl | -1.188 |